Proton affinities (computed, isolated molecules, 298.15 K, machine-learned potential, ±2 kJ/mol)

**C1NC2CSNC2CO1**

| ion formed | atom | proton affinity (kJ/mol) |
| --- | --- | --- |
| C1NC2CS[NH2+]C2CO1 | N | 931.9 |
| C1[NH2+]C2CSNC2CO1 | N | 925.1 |
| C1NC2C[SH+]NC2CO1 | S | 872.6 |

**C1NC2NCOC2N1**

| ion formed | atom | proton affinity (kJ/mol) |
| --- | --- | --- |
| C1NC2OCNC2[NH2+]1 | N | 935.0 |
| C1NC2[NH2+]COC2N1 | N | 926.7 |
| C1NC2NCOC2[NH2+]1 | N | 919.9 |